Calculated bond dissociation enthalpies (gas phase, 298.15 K, some bonds left out, machine-learned potential, ±2 kJ/mol)

OC1C=CC1

| bond | radicals formed | bond dissociation enthalpy (kJ/mol) |
| --- | --- | --- |
| C-O | [OH] + [CH]1C=CC1 | 364.5 |
| C-H | O[C]1C=CC1 + [H] | 367.0 |
| C-H | OC1[CH]C=C1 + [H] | 379.4 |
| O-H | [O]C1C=CC1 + [H] | 437.8 |
| C-H | OC1C=[C]C1 + [H] | 466.5 |
| C-H | OC1[C]=CC1 + [H] | 467.4 |

C=CC1CCCCC1[N+](=O)[O-]

| bond | radicals formed | bond dissociation enthalpy (kJ/mol) |
| --- | --- | --- |
| C-N | C=CC1[CH]CCCC1 + O=[N+][O-] | 266.8 |
| C-H | C=C[C]1CCCCC1[N+](=O)[O-] + [H] | 358.5 |
| C-H | C=CC1CCCC[C]1[N+](=O)[O-] + [H] | 402.1 |
| C-H | C=CC1CC[CH]CC1[N+](=O)[O-] + [H] | 415.5 |
| C-H | C=CC1C[CH]CCC1[N+](=O)[O-] + [H] | 416.1 |
| C-H | C=CC1[CH]CCCC1[N+](=O)[O-] + [H] | 416.6 |
| C-C | [CH]=C + O=[N+]([O-])C1[CH]CCCC1 | 421.1 |
| C-H | C=CC1CCC[CH]C1[N+](=O)[O-] + [H] | 421.9 |
| C-H | C=[C]C1CCCCC1[N+](=O)[O-] + [H] | 454.9 |
| C-H | [CH]=CC1CCCCC1[N+](=O)[O-] + [H] | 466.8 |

CCCCO

| bond | radicals formed | bond dissociation enthalpy (kJ/mol) |
| --- | --- | --- |
| C-C | [CH2]CC + [CH2]O | 360.3 |
| C-C | [CH2]C + [CH2]CO | 371.0 |
| C-C | [CH3] + [CH2]CCO | 374.1 |
| C-O | [CH2]CCC + [OH] | 392.9 |
| C-H | CCC[CH]O + [H] | 397.2 |
| C-H | C[CH]CCO + [H] | 411.8 |
| C-H | CC[CH]CO + [H] | 416.0 |
| C-H | [CH2]CCCO + [H] | 424.6 |
| O-H | CCCC[O] + [H] | 437.4 |

C=CCCC(Br)NC(C)=O

| bond | radicals formed | bond dissociation enthalpy (kJ/mol) |
| --- | --- | --- |
| C-Br | C=CCC[CH]NC(C)=O + [Br] | 279.2 |
| C-H | C=C[CH]CC(Br)NC(C)=O + [H] | 362.1 |
| C-C | [CH2]CC=C + CC(=O)N[CH]Br | 368.0 |
| C-C | C=CCCC(Br)N[C]=O + [CH3] | 374.4 |
| C-N | C=CCCC([NH])Br + C[C]=O | 401.9 |
| C-N | C=CCC[CH]Br + CC([NH])=O | 402.6 |
| C-H | C=CCC[C](Br)NC(C)=O + [H] | 404.0 |
| C-H | C=CC[CH]C(Br)NC(C)=O + [H] | 404.7 |
| C-H | [CH2]C(=O)NC(Br)CCC=C + [H] | 410.8 |
| C-C | [CH]=C + [CH2]CC(Br)NC(C)=O | 420.5 |
| N-H | C=CCCC(Br)[N]C(C)=O + [H] | 447.6 |
| C-H | C=[C]CCC(Br)NC(C)=O + [H] | 451.5 |
| C-H | [CH]=CCCC(Br)NC(C)=O + [H] | 467.0 |

C=CC(OCC=Cc1ccncc1)C(F)F

| bond | radicals formed | bond dissociation enthalpy (kJ/mol) |
| --- | --- | --- |
| C-O | C=CC([O])C(F)F + [CH2]C=Cc1ccncc1 | 288.6 |
| C-O | C=C[CH]C(F)F + [O]CC=Cc1ccncc1 | 305.1 |
| C-C | C=C[CH]OCC=Cc1ccncc1 + F[CH]F | 317.9 |
| C-H | C=CC(O[CH]C=Cc1ccncc1)C(F)F + [H] | 324.0 |
| C-H | C=C[C](OCC=Cc1ccncc1)C(F)F + [H] | 354.2 |
| C-C | [CH]=C + FC(F)[CH]OCC=Cc1ccncc1 | 405.3 |
| C-C | [CH2]OC(C=C)C(F)F + [CH]=Cc1ccncc1 | 413.3 |
| C-H | C=CC(OCC=Cc1ccncc1)[C](F)F + [H] | 429.0 |
| C-H | C=CC(OCC=[C]c1ccncc1)C(F)F + [H] | 436.4 |
| C-H | C=CC(OCC=Cc1c[c]ncc1)C(F)F + [H] | 450.2 |
| C-H | C=CC(OC[C]=Cc1ccncc1)C(F)F + [H] | 458.3 |
| C-H | C=[C]C(OCC=Cc1ccncc1)C(F)F + [H] | 461.7 |
| C-H | [CH]=CC(OCC=Cc1ccncc1)C(F)F + [H] | 466.8 |
| C-H | C=CC(OCC=Cc1[c]cncc1)C(F)F + [H] | 471.4 |
| C-C | [CH]=CCOC(C=C)C(F)F + [c]1ccncc1 | 486.6 |
| C-F | C=CC([CH]F)OCC=Cc1ccncc1 + [F] | 505.4 |

CCc1cc(C#N)nc(C(=O)OC)c1

| bond | radicals formed | bond dissociation enthalpy (kJ/mol) |
| --- | --- | --- |
| C-C | [CH3] + [CH2]c1cc(C#N)nc(C(=O)OC)c1 | 331.7 |
| C-H | C[CH]c1cc(C#N)nc(C(=O)OC)c1 + [H] | 368.2 |
| C-O | CCc1cc(C#N)nc(C([O])=O)c1 + [CH3] | 371.5 |
| C-H | [CH2]OC(=O)c1cc(CC)cc(C#N)n1 + [H] | 415.7 |
| C-C | CCc1c[c]nc(C#N)c1 + CO[C]=O | 421.1 |
| C-O | CCc1cc([C]=O)nc(C#N)c1 + C[O] | 424.2 |
| C-H | [CH2]Cc1cc(C#N)nc(C(=O)OC)c1 + [H] | 427.7 |
| C-C | [CH2]C + COC(=O)c1c[c]cc(C#N)n1 | 436.4 |
| C-H | CCc1[c]c(C#N)nc(C(=O)OC)c1 + [H] | 480.0 |
| C-H | CCc1[c]c(C(=O)OC)nc(C#N)c1 + [H] | 482.7 |
| C-C | CCc1c[c]nc(C(=O)OC)c1 + [C]#N | 526.9 |